One bond to hydrogen stretched or pressed: computed positions (Å) and forces (eV/Å, ±0.009); atoms in the order of the SMILES, hydrogens last

molecule                      bond    relaxed length (Å)  length (Å)  force on H, away from its neighbour (eV/Å)  energy above the relaxed shape (eV)
C=C/C=C\OCC(=C)[N+](=O)[O-]   C8–H20  1.079               0.949       6.828                                       0.390
CC(=O)O/N=C\CC(=O)O           C1–H13  1.088               0.958       6.425                                       0.366
CS(=O)(=O)C(=O)CCC(=O)C(N)=O  C8–H19  1.091               1.419       -4.468                                      0.990

C=C/C=C\OCC(=C)[N+](=O)[O-]

atom x y z Fx Fy Fz
C1 -0.643 -0.074 3.873 -0.002 0.000 0.016
C2 -0.780 -0.061 2.541 -0.002 0.006 0.002
C3 -0.422 1.078 1.717 0.001 0.000 -0.031
C4 -0.537 1.112 0.384 -0.003 0.014 0.012
O5 -1.066 0.068 -0.318 0.013 -0.020 -0.008
C6 -0.738 0.060 -1.690 -0.006 0.000 -0.034
C7 0.632 -0.522 -1.905 -0.130 0.048 0.078
C8 1.446 -1.003 -0.975 -5.929 2.456 1.643
N9 1.060 -0.546 -3.308 -0.032 0.006 -0.007
O10 0.244 -0.121 -4.120 0.020 -0.004 0.013
O11 2.166 -0.975 -3.588 0.005 -0.007 0.041
H12 -0.915 -0.940 4.458 -0.003 -0.008 -0.003
H13 -0.258 0.786 4.405 0.003 0.000 -0.002
H14 -1.175 -0.931 2.032 0.000 -0.001 -0.004
H15 -0.038 1.966 2.198 0.004 0.006 0.011
H16 -0.247 1.974 -0.205 0.001 0.001 0.002
H17 -0.788 1.067 -2.111 -0.005 -0.005 -0.001
H18 -1.487 -0.545 -2.196 0.011 0.006 0.012
H19 1.138 -0.992 0.059 -0.055 0.026 -0.034
H20 2.294 -1.353 -1.218 6.110 -2.526 -1.708

CC(=O)O/N=C\CC(=O)O

atom x y z Fx Fy Fz
C1 1.887 -2.700 0.404 3.646 0.998 -4.789
C2 2.209 -1.243 0.293 0.048 -0.017 -0.107
O3 3.304 -0.766 0.336 0.035 0.045 0.012
O4 1.161 -0.365 0.132 0.018 0.026 0.009
N5 -0.103 -0.990 0.070 -0.030 0.001 0.010
C6 -1.008 -0.103 -0.076 -0.001 -0.053 0.002
C7 -0.775 1.367 -0.163 0.011 0.042 -0.009
C8 -2.053 2.129 -0.386 0.043 0.000 0.001
O9 -3.150 1.649 -0.486 -0.041 -0.010 -0.001
O10 -1.818 3.450 -0.462 0.013 -0.011 0.005
H11 1.355 -3.043 -0.479 0.078 0.026 -0.088
H12 2.823 -3.234 0.521 0.037 0.019 -0.078
H13 1.313 -2.856 1.155 -3.855 -1.064 5.029
H14 -2.018 -0.487 -0.138 0.012 0.004 0.004
H15 -0.297 1.737 0.745 0.004 -0.007 -0.002
H16 -0.075 1.602 -0.966 -0.006 -0.006 0.003
H17 -2.673 3.875 -0.603 -0.013 0.005 -0.004

CS(=O)(=O)C(=O)CCC(=O)C(N)=O

atom x y z Fx Fy Fz
C1 0.206 -2.845 2.418 -0.009 0.021 -0.005
S2 0.553 -2.717 0.697 0.032 -0.046 -0.007
O3 1.968 -2.600 0.505 -0.013 0.009 0.001
O4 -0.192 -3.718 -0.013 -0.001 0.012 0.002
C5 -0.203 -1.108 0.249 -0.040 0.044 0.022
O6 -0.859 -0.518 1.062 -0.009 0.010 0.013
C7 0.057 -0.699 -1.171 0.026 0.065 -0.289
C8 -0.568 0.643 -1.492 0.325 0.663 -3.460
C9 0.106 1.765 -0.754 -0.057 0.081 -0.422
O10 1.097 1.630 -0.074 0.046 -0.079 0.044
C11 -0.531 3.150 -0.928 -0.025 0.006 0.009
N12 0.097 4.108 -0.223 -0.019 -0.030 -0.016
O13 -1.498 3.307 -1.647 -0.013 0.031 0.026
H14 0.704 -2.035 2.941 -0.002 0.001 0.002
H15 -0.868 -2.816 2.571 -0.005 -0.001 0.000
H16 0.616 -3.808 2.714 0.008 -0.009 0.001
H17 -0.340 -1.489 -1.812 0.006 -0.005 0.010
H18 1.139 -0.692 -1.312 0.000 0.003 -0.002
H19 -0.483 0.928 -2.879 -0.262 -0.842 4.380
H20 -1.630 0.670 -1.251 -0.003 0.054 -0.319
H21 0.890 3.860 0.339 0.016 0.000 0.009
H22 -0.240 5.051 -0.261 0.000 0.012 -0.002